## Enthalpies of isomers, calculated (isolated molecules, 298.15 K)

### C12H13NO3 (±1.1 kJ/mol)

| isomer | enthalpy above the lowest of these (kJ/mol) |
| --- | --- |
| CC(=O)N[C@@H]1COC(=O)[C@H]1c1ccccc1 | 2 |
| CC(=O)N[C@@H]1COC(=O)[C@@H]1c1ccccc1 | 0 |

### C4H6BrNO2 (±0.8 kJ/mol)

| isomer | enthalpy above the lowest of these (kJ/mol) |
| --- | --- |
| N/C(O)=C\C(=O)CBr | 19 |
| N/C(O)=C/C(=O)CBr | 0 |

### C16H15N (±1.1 kJ/mol)

| isomer | enthalpy above the lowest of these (kJ/mol) |
| --- | --- |
| C(/C=C\c1ccncc1)=C/Cc1ccccc1 | 16 |
| C(=C/c1ccncc1)/C=C/Cc1ccccc1 | 7 |
| C(=C/Cc1ccccc1)/C=C/c1ccncc1 | 6 |
| C(/C=C/c1ccncc1)=C\Cc1ccccc1 | 0 |

### C6H7BN2O3 (±2 kJ/mol)

| isomer | enthalpy above the lowest of these (kJ/mol) |
| --- | --- |
| OB(O)c1nccc([C@@H]2CO2)n1 | 111 |
| CC(=O)c1nccc(B(O)O)n1 | 0 |

### C11H17N3O2 (±1.1 kJ/mol)

| isomer | enthalpy above the lowest of these (kJ/mol) |
| --- | --- |
| COCN(c1cnc[nH]1)[C@H]1C[C@@](C)(C=O)C1 | 4 |
| COCN(c1cnc[nH]1)[C@H]1C[C@](C)(C=O)C1 | 0 |

### C9H14F2 (±0.9 kJ/mol)

| isomer | enthalpy above the lowest of these (kJ/mol) |
| --- | --- |
| C=C(C)[C@@H]1CC[C@H](C(F)F)C1 | 0 |
| C=C(C)[C@@H]1CC[C@@H](C(F)F)C1 | 0 |